Distorted molecules, calculated positions (Å) and forces (eV/Å, ±0.009). Atoms in the order of the SMILES, hydrogens last

C[C@](O)(C#N)c1ccc(Cl)cc1

Energy above the relaxed shape: 0.687 eV

atom x y z Fx Fy Fz
C1 -0.523 -2.351 0.237 -0.017 -0.044 0.004
C2 -1.177 -0.981 0.106 -0.011 -0.047 0.226
O3 -1.987 -0.827 1.259 -0.060 -0.038 0.033
C4 -2.039 -0.972 -1.101 0.019 -0.022 0.070
N5 -2.711 -0.963 -2.041 -0.032 0.003 -0.051
C6 -0.127 0.116 0.009 -0.359 0.131 -2.454
C7 0.524 0.513 1.177 0.044 0.126 -0.434
C8 1.524 1.474 1.137 0.043 0.031 0.043
C9 1.877 2.035 -0.084 -0.330 -0.294 -0.090
Cl10 3.121 3.234 -0.141 -0.020 -0.015 -0.031
C11 1.242 1.652 -1.257 -1.648 -1.332 -1.236
C12 0.178 0.656 -1.314 5.277 3.097 9.500
H13 -1.289 -3.119 0.320 0.009 0.011 0.001
H14 0.093 -2.355 1.133 -0.007 0.004 -0.006
H15 0.104 -2.553 -0.629 0.001 0.001 -0.001
H16 -2.397 0.042 1.230 0.010 -0.001 -0.003
H17 0.238 0.073 2.123 -0.034 -0.019 -0.066
H18 2.029 1.788 2.039 -0.014 -0.008 -0.015
H19 1.526 2.104 -2.196 0.168 0.156 0.051
H20 -0.264 0.402 -2.117 -3.040 -1.737 -5.543

C=CC/C=C/[C@H](C=O)c1ccc(N)cc1

Energy above the relaxed shape: 0.612 eV

atom x y z Fx Fy Fz
C1 -2.502 4.996 -0.679 0.011 -0.027 -0.024
C2 -1.536 4.268 -0.120 0.002 -0.012 0.005
C3 -0.820 3.140 -0.806 0.002 0.033 0.000
C4 -1.066 1.834 -0.110 0.000 -0.005 0.007
C5 -0.118 1.099 0.469 0.004 -0.006 0.006
C6 -0.383 -0.200 1.166 0.004 -0.006 0.005
C7 0.069 -0.179 2.613 -0.017 0.015 -0.009
O8 0.709 0.709 3.120 0.009 -0.005 0.000
C9 0.296 -1.375 0.489 -0.028 0.007 0.005
C10 -0.435 -2.309 -0.242 0.012 -0.030 0.009
C11 0.191 -3.368 -0.886 -0.046 -0.007 -0.015
C12 1.576 -3.520 -0.812 0.278 0.075 -0.098
N13 2.205 -4.615 -1.406 4.450 0.498 -0.699
C14 2.314 -2.591 -0.075 -0.041 0.069 0.067
C15 1.679 -1.536 0.565 0.039 -0.041 -0.011
H16 -2.996 5.788 -0.137 -0.011 0.022 0.014
H17 -2.819 4.815 -1.698 0.000 0.003 -0.002
H18 -1.243 4.464 0.905 0.007 0.001 0.006
H19 0.254 3.336 -0.820 -0.007 -0.004 -0.003
H20 -1.159 3.083 -1.842 -0.001 -0.002 -0.005
H21 -2.099 1.500 -0.066 -0.008 -0.002 -0.001
H22 0.914 1.431 0.444 -0.001 0.001 0.002
H23 -1.460 -0.397 1.178 0.005 0.003 -0.002
H24 -0.208 -1.079 3.191 0.000 -0.006 0.001
H25 -1.510 -2.205 -0.317 0.002 0.001 -0.001
H26 -0.397 -4.084 -1.445 -0.001 0.005 -0.007
H27 3.370 -4.438 -1.666 -4.826 -0.624 0.924
H28 1.709 -5.001 -2.193 0.172 0.041 -0.149
H29 3.388 -2.702 0.002 -0.008 -0.002 -0.026
H30 2.273 -0.828 1.130 -0.001 0.006 0.002

CC(=O)C[C@H](O)F

Energy above the relaxed shape: 0.846 eV

atom x y z Fx Fy Fz
C1 -0.462 0.437 1.964 -1.457 0.501 -0.935
C2 0.053 0.672 0.507 -0.983 -2.751 3.944
O3 -0.026 1.744 0.036 0.168 2.791 -1.892
C4 0.517 -0.564 -0.195 2.746 -1.219 2.892
C5 0.196 -0.581 -1.585 -3.125 -4.706 -1.466
O6 0.472 0.454 -2.277 1.084 1.795 -2.581
F7 -1.304 -0.808 -1.581 1.001 0.442 0.091
H8 -1.344 -0.231 1.813 0.438 0.471 0.187
H9 -0.816 1.373 2.450 0.350 -0.558 -0.652
H10 0.161 -0.079 2.660 0.880 -0.424 0.102
H11 0.234 -1.543 0.336 0.250 1.693 -0.789
H12 1.664 -0.489 -0.129 -1.369 -0.261 0.015
H13 0.463 -1.550 -2.104 0.223 1.301 0.475
H14 0.380 1.236 -1.750 -0.206 0.927 0.609

COc1ccc(C2=C[C@H]2N(C)C)cc1

Energy above the relaxed shape: 6.841 eV

atom x y z Fx Fy Fz
C1 -3.207 2.540 -3.020 -7.587 -3.773 -2.047
O2 -2.788 1.219 -3.429 2.534 0.483 3.127
C3 -1.870 0.644 -2.391 -4.501 4.955 0.656
C4 -1.867 1.288 -1.086 5.478 -6.995 -0.001
C5 -1.015 0.602 -0.077 -2.113 -1.900 -8.219
C6 -0.378 -0.660 -0.417 -1.760 1.135 -2.150
C7 0.323 -1.301 0.589 5.602 -6.444 4.787
C8 1.200 -2.479 0.897 -7.534 11.066 2.579
C9 0.896 -1.217 2.158 -0.928 -3.384 -12.424
N10 1.777 -0.288 2.308 5.069 1.940 6.017
C11 2.796 0.128 1.391 -5.575 -4.234 -4.457
C12 2.505 -0.793 3.489 -0.116 -0.508 1.774
C13 -0.543 -1.272 -1.698 -3.193 5.807 -0.328
C14 -1.367 -0.518 -2.710 4.199 -3.343 4.909
H15 -4.149 2.495 -2.230 2.468 -0.165 -1.394
H16 -3.801 2.804 -3.945 1.008 0.537 0.920
H17 -2.578 3.237 -2.702 3.296 2.470 1.001
H18 -2.378 2.081 -0.828 -2.409 3.886 0.953
H19 -0.855 0.876 0.839 0.473 2.108 5.075
H20 1.758 -3.212 0.632 3.382 -4.709 -1.978
H21 0.211 -1.479 2.783 -3.540 -1.291 4.295
H22 3.450 -0.599 0.932 0.253 -0.859 0.455
H23 2.092 0.388 0.590 1.036 0.861 -0.720
H24 3.271 0.871 1.757 3.125 5.053 2.390
H25 1.923 -1.157 4.345 -0.856 -0.174 -0.740
H26 3.215 -1.583 3.307 0.101 -0.659 -0.871
H27 3.069 -0.114 4.033 1.248 2.267 0.286
H28 -0.112 -2.131 -2.003 1.372 -2.757 -0.515
H29 -1.467 -0.912 -3.621 -0.531 -1.374 -3.379